Calculated bonds broken and formed (isolated molecules, 298.15 K, bond dissociation enthalpies in kcal/mol, from a machine-learned potential, ±0.6 kcal/mol):

COC(=O)N1CCC(CO)C1 + C (methane) -> CC(=O)N1CCC(CO)C1 + CO (methanol); broken C-O in COC(=O)N1CCC(CO)C1 98.9, C-H in C (methane) 104.7; formed C-C in CC(=O)N1CCC(CO)C1 87.7, O-H in CO (methanol) 104.7; ΔH 203.6 - 192.4 = 11.2 kcal/mol

C=CCOC=Cc1ccc([N+](=O)[O-])cc1 + [H][H] (hydrogen) -> O=[NH+][O-] + C=CCOC=Cc1ccccc1; broken N-C in C=CCOC=Cc1ccc([N+](=O)[O-])cc1 75.0, H-H in [H][H] (hydrogen) 104.1; formed N-H in O=[NH+][O-] 70.4, C-H in C=CCOC=Cc1ccccc1 112.8; ΔH 179.1 - 183.2 = -4.1 kcal/mol